**Reaction energies (computed, isolated molecules, 298.15 K, ±0.5 to 1 kcal/mol)**

reaction: ΔH (kcal/mol) | ΔG (kcal/mol)
N=CC=CC(N)=O + [H][H] (hydrogen) → NCC=CC(N)=O: -21.1 | -12.0
N=CC=CC(N)=O + Cl (hydrogen chloride) → N=CC(Cl)CC(N)=O: -12.4 | -0.6
N=CC=CC(N)=O + O (water) → N=CCC(O)C(N)=O: -12.6 | 0.4
N=CC=CC(N)=O + C=CC=C (1,3-butadiene) → N=CC1CC=CCC1C(N)=O: -38.1 | -22.1
O=C(Nc1ccccc1)Nc1cnccn1 + ClCl (chlorine) → O=C(Nc1ccc(Cl)cc1)Nc1cnccn1 + Cl (hydrogen chloride): -29.3 | -28.7
O=C(Nc1ccccc1)Nc1cnccn1 + ClCl (chlorine) → O=C(Nc1ccccc1)Nc1nccnc1Cl + Cl (hydrogen chloride): -30.6 | -29.8
O=C(Nc1ccccc1)Nc1cnccn1 + O (water) → Nc1ccccc1 (aniline) + O=C(O)Nc1cnccn1: 3.3 | 1.1
O=C(Nc1ccccc1)Nc1cnccn1 + O (water) → Nc1cnccn1 + O=C(O)Nc1ccccc1: 1.9 | -0.2
C=CCOC(C=C)c1ccc([N+](=O)[O-])cc1 + BrBr (bromine) → C=CC(OCC(Br)CBr)c1ccc([N+](=O)[O-])cc1: -29.3 | -16.6
C=CCOC(C=C)c1ccc([N+](=O)[O-])cc1 + Cl (hydrogen chloride) → C=CCOC(CCCl)c1ccc([N+](=O)[O-])cc1: -17.1 | -6.3
C=CCOC(C=C)c1ccc([N+](=O)[O-])cc1 + O[N+](=O)[O-] (nitric acid) → C=CCOC(C=C)c1ccc([N+](=O)[O-])cc1[N+](=O)[O-] + O (water): -25.5 | -23.4
C=CCOC(C=C)c1ccc([N+](=O)[O-])cc1 + ClCl (chlorine) → C=CC(Cl)OC(C=C)c1ccc([N+](=O)[O-])cc1 + Cl (hydrogen chloride): -33.3 | -32.5